Electron affinities of radicals, computed (isolated molecules, 298.15 K, ±2 kJ/mol):

{"radical": "[NH]C(=O)N1CCN(O)CC1", "anion": "[NH-]C(=O)N1CCN(O)CC1", "electron_affinity_kj_per_mol": 267.3}
{"radical": "NC(=O)N1CCN([O])CC1", "anion": "NC(=O)N1CCN([O-])CC1", "electron_affinity_kj_per_mol": 90.6}
{"radical": "C=CC[N]C(=O)NCN", "anion": "C=CC[N-]C(=O)NCN", "electron_affinity_kj_per_mol": 254.6}
{"radical": "C=CCNC(=O)[N]CN", "anion": "C=CCNC(=O)[N-]CN", "electron_affinity_kj_per_mol": 253.6}
{"radical": "C=CCNC(=O)NC[NH]", "anion": "C=CCNC(=O)NC[NH-]", "electron_affinity_kj_per_mol": 185.5}